## Conformers of COCS(=O)(=O)c1nnc(OC(=O)C2CCCCC2)cc1NN (computed, gas phase, atoms numbered as in the SMILES, hydrogens last, from a machine-learned potential, ±0.1 kcal/mol)

| conformer | shape | ΔE (kcal/mol) |
| --- | --- | --- |
| 1 | C1-O2-C3-S4 123°; O2-C3-S4-O5 55°; C3-S4-C7-N8 -46°; N9-C10-O11-C12 83°; C10-O11-C12-O13 7°; C12 on C14 equatorial; hydrogen bond N22-H···O5 1.91 Å | 0.00 |
| 2 | C1-O2-C3-S4 88°; O2-C3-S4-O5 178°; C3-S4-C7-N8 46°; N9-C10-O11-C12 -78°; C10-O11-C12-O13 -13°; C12 on C14 equatorial; hydrogen bond N22-H···O6 1.94 Å | 0.12 |
| 3 | C1-O2-C3-S4 171°; O2-C3-S4-O5 -70°; C3-S4-C7-N8 33°; N9-C10-O11-C12 118°; C10-O11-C12-O13 4°; C12 on C14 equatorial; hydrogen bond N22-H···O6 1.97 Å | 3.61 |
| 4 | C1-O2-C3-S4 87°; O2-C3-S4-O5 40°; C3-S4-C7-N8 -39°; N9-C10-O11-C12 -119°; C10-O11-C12-O13 1°; hydrogen bond N22-H···O5 1.93 Å | 5.88 |